# Geometry, computed (isolated molecules, Å, at the energy minimum)

26
C12H10F4
F -2.23 -3.17 -1.11
F 4.29 1.35 -2.15
C 1.69 1.24 1.11
H -2.99 -4.29 0.37
C 2.14 1.55 -1.23
H 3.60 1.82 0.33
C -1.47 -0.42 1.97
C -0.06 0.90 -0.50
H -1.13 -1.41 0.04
H -4.10 -3.15 -0.40
C 0.36 0.88 0.83
C -2.77 -2.26 1.01
F 3.33 3.26 -2.31
C 0.82 1.23 -1.52
H -2.05 -0.53 2.88
H 0.48 1.24 -2.55
C 3.10 1.94 -2.31
C 2.57 1.56 0.10
F 2.66 1.61 -3.52
C -3.08 -3.28 -0.03
H -1.09 0.68 -0.74
H -0.38 1.11 2.85
C -1.76 -1.38 0.92
H -3.42 -2.27 1.88
H 2.02 1.25 2.14
C -0.53 0.54 1.94
SMILES: FC/C=C/C=C\c1ccc(C(F)(F)F)cc1

26
C12H10F4
H -1.86 -1.08 -2.21
H 1.28 1.07 -0.74
C 2.16 0.77 -0.18
H 5.20 -0.04 -0.79
F -4.19 -0.56 -2.51
H 0.69 -0.61 2.61
C 4.68 0.66 -0.14
F -4.97 -1.66 -0.84
C -0.60 -0.73 -0.50
C -2.94 -0.09 0.85
H 4.60 0.22 0.85
C -0.53 -0.34 0.84
C -2.99 -0.45 -0.50
H -3.86 0.16 1.37
C 3.36 1.03 -0.72
H -1.69 0.24 2.55
C 1.92 0.16 1.12
C -1.73 -0.05 1.51
F -5.11 0.49 -0.86
C -1.82 -0.78 -1.17
H 2.76 0.10 1.80
H 3.41 1.54 -1.67
C -4.31 -0.54 -1.18
F 5.48 1.79 -0.04
C 0.74 -0.28 1.58
H 0.31 -1.01 -1.02
SMILES: FC/C=C\C=C/c1ccc(C(F)(F)F)cc1